## Bond dissociation enthalpies of CC(=O)Nc1cccc2ccc(Cl)cc12 (computed, gas phase, 298.15 K, ±0.03 eV)

bond: radicals formed; bond dissociation enthalpy (eV)
C-N: acetyl radical (C[C]=O) + [NH]c1cccc2ccc(Cl)cc12; 3.371
C-C: methyl radical ([CH3]) + O=[C]Nc1cccc2ccc(Cl)cc12; 3.817
N-H: CC(=O)[N]c1cccc2ccc(Cl)cc12 + hydrogen atom ([H]); 3.955
C-Cl: CC(=O)Nc1cccc2cc[c]cc12 + chlorine atom ([Cl]); 4.206
C-H: [CH2]C(=O)Nc1cccc2ccc(Cl)cc12 + hydrogen atom ([H]); 4.240
C-N: CC([NH])=O + Clc1ccc2ccc[c]c2c1; 4.710
C-H: CC(=O)Nc1cccc2ccc(Cl)[c]c12 + hydrogen atom ([H]); 4.842
C-H: CC(=O)Nc1c[c]cc2ccc(Cl)cc12 + hydrogen atom ([H]); 4.895
C-H: CC(=O)Nc1[c]ccc2ccc(Cl)cc12 + hydrogen atom ([H]); 4.897
C-H: CC(=O)Nc1cccc2[c]cc(Cl)cc12 + hydrogen atom ([H]); 4.915
C-H: CC(=O)Nc1cc[c]c2ccc(Cl)cc12 + hydrogen atom ([H]); 4.934
C-H: CC(=O)Nc1cccc2c[c]c(Cl)cc12 + hydrogen atom ([H]); 4.978